Calculated bond lengths and angles (isolated molecules, atoms numbered as in the SMILES, hydrogens last):

N#C[C@H]1CC[C@H]2CC[C@@H](C(=O)O)[C@@H]2N1:

| bond | length (Å) |
| --- | --- |
| N1#C2 | 1.157 |
| C2-C3 | 1.485 |
| C3-C4 | 1.534 |
| C4-C5 | 1.530 |
| C5-C6 | 1.516 |
| C6-C7 | 1.522 |
| C7-C8 | 1.545 |
| C8-C9 | 1.546 |
| C9-C10 | 1.504 |
| C10=O11 | 1.201 |
| C10-O12 | 1.357 |
| C9-C13 | 1.532 |
| C13-N14 | 1.452 |
| N14-C3 | 1.461 |
| C13-C6 | 1.520 |
| C3-H15 | 1.090 |
| C4-H16 | 1.091 |
| C4-H17 | 1.089 |
| C5-H18 | 1.091 |
| C5-H19 | 1.094 |
| C6-H20 | 1.097 |
| C7-H21 | 1.088 |
| C7-H22 | 1.092 |
| C8-H23 | 1.088 |
| C8-H24 | 1.087 |
| C9-H25 | 1.092 |
| O12-H26 | 0.966 |
| C13-H27 | 1.104 |
| N14-H28 | 1.013 |

| angle | value (degrees) |
| --- | --- |
| N1-C2-C3 | 178.0 |
| C2-C3-C4 | 109.8 |
| C2-C3-N14 | 112.2 |
| C4-C3-N14 | 110.6 |
| C3-C4-C5 | 112.0 |
| C4-C5-C6 | 108.4 |
| C5-C6-C7 | 120.1 |
| C5-C6-C13 | 110.1 |
| C7-C6-C13 | 101.8 |
| C6-C7-C8 | 103.3 |
| C7-C8-C9 | 105.9 |
| C8-C9-C10 | 114.0 |
| C8-C9-C13 | 104.5 |
| C10-C9-C13 | 112.1 |

CP(C)[C@H]1CNCC[C@H]2[C@@H]([C@@H](Oc3cnsn3)C(=O)O)CSC[C@H]21:

| bond | length (Å) |
| --- | --- |
| C1-P2 | 1.838 |
| P2-C3 | 1.837 |
| P2-C4 | 1.864 |
| C4-C5 | 1.528 |
| C5-N6 | 1.461 |
| N6-C7 | 1.460 |
| C7-C8 | 1.527 |
| C8-C9 | 1.532 |
| C9-C10 | 1.543 |
| C10-C11 | 1.538 |
| C11-O12 | 1.421 |
| O12-C13 | 1.342 |
| C13:C14 | 1.426 |
| C14:N15 | 1.314 |
| N15:S16 | 1.632 |
| S16:N17 | 1.637 |
| C11-C18 | 1.524 |
| C18=O19 | 1.199 |
| C18-O20 | 1.345 |
| C10-C21 | 1.528 |
| C21-S22 | 1.806 |
| S22-C23 | 1.808 |
| C23-C24 | 1.528 |
| C24-C4 | 1.540 |
| C24-C9 | 1.545 |
| N17:C13 | 1.310 |
| C1-H25 | 1.091 |
| C1-H26 | 1.089 |
| C1-H27 | 1.090 |
| C3-H28 | 1.091 |
| C3-H29 | 1.090 |
| C3-H30 | 1.090 |
| C4-H31 | 1.096 |
| C5-H32 | 1.094 |
| C5-H33 | 1.097 |
| N6-H34 | 1.009 |
| C7-H35 | 1.098 |
| C7-H36 | 1.090 |
| C8-H37 | 1.093 |
| C8-H38 | 1.090 |
| C9-H39 | 1.094 |
| C10-H40 | 1.094 |
| C11-H41 | 1.092 |
| C14-H42 | 1.078 |
| O20-H43 | 0.966 |
| C21-H44 | 1.088 |
| C21-H45 | 1.090 |
| C23-H46 | 1.088 |
| C23-H47 | 1.088 |
| C24-H48 | 1.095 |

| angle | value (degrees) |
| --- | --- |
| C1-P2-C3 | 98.7 |
| C1-P2-C4 | 104.0 |
| C3-P2-C4 | 99.7 |
| P2-C4-C5 | 108.1 |
| P2-C4-C24 | 116.9 |
| C5-C4-C24 | 115.5 |
| C4-C5-N6 | 112.8 |
| C5-N6-C7 | 115.8 |
| N6-C7-C8 | 111.9 |
| C7-C8-C9 | 116.4 |
| C8-C9-C10 | 113.1 |
| C8-C9-C24 | 115.3 |
| C10-C9-C24 | 108.5 |
| C9-C10-C11 | 115.3 |

CC(=O)O[C@H]1[C@H]2[C@H](C(=O)O)[C@@H]12:

| bond | length (Å) |
| --- | --- |
| C1-C2 | 1.499 |
| C2=O3 | 1.203 |
| C2-O4 | 1.353 |
| O4-C5 | 1.424 |
| C5-C6 | 1.469 |
| C6-C7 | 1.498 |
| C7-C8 | 1.489 |
| C8=O9 | 1.204 |
| C8-O10 | 1.345 |
| C7-C11 | 1.499 |
| C11-C5 | 1.474 |
| C11-C6 | 1.502 |
| C1-H12 | 1.088 |
| C1-H13 | 1.084 |
| C1-H14 | 1.088 |
| C5-H15 | 1.080 |
| C6-H16 | 1.074 |
| C7-H17 | 1.081 |
| O10-H18 | 0.966 |
| C11-H19 | 1.075 |

| angle | value (degrees) |
| --- | --- |
| C1-C2-O3 | 125.8 |
| C1-C2-O4 | 110.9 |
| O3-C2-O4 | 123.4 |
| C2-O4-C5 | 114.3 |
| O4-C5-C6 | 117.8 |
| O4-C5-C11 | 120.6 |
| C6-C5-C11 | 61.4 |
| C5-C6-C7 | 98.8 |
| C5-C6-C11 | 59.5 |
| C7-C6-C11 | 60.0 |
| C6-C7-C8 | 115.0 |
| C6-C7-C11 | 60.1 |
| C8-C7-C11 | 114.8 |
| C7-C8-O9 | 125.1 |

CO[C@H]1[C@@H](C)Oc2c(NN)cc(C(=O)CC=O)cc2[C@H]1NN:

| bond | length (Å) |
| --- | --- |
| C1-O2 | 1.413 |
| O2-C3 | 1.416 |
| C3-C4 | 1.522 |
| C4-C5 | 1.510 |
| C4-O6 | 1.430 |
| O6-C7 | 1.359 |
| C7:C8 | 1.413 |
| C8-N9 | 1.391 |
| N9-N10 | 1.409 |
| C8:C11 | 1.382 |
| C11:C12 | 1.401 |
| C12-C13 | 1.481 |
| C13=O14 | 1.216 |
| C13-C15 | 1.518 |
| C15-C16 | 1.508 |
| C16=O17 | 1.205 |
| C12:C18 | 1.387 |
| C18:C19 | 1.398 |
| C19-C20 | 1.511 |
| C20-N21 | 1.454 |
| N21-N22 | 1.431 |
| C20-C3 | 1.533 |
| C19:C7 | 1.386 |
| C1-H23 | 1.086 |
| C1-H24 | 1.091 |
| C1-H25 | 1.095 |
| C3-H26 | 1.094 |
| C4-H27 | 1.097 |
| C5-H28 | 1.089 |
| C5-H29 | 1.088 |
| C5-H30 | 1.088 |
| N9-H31 | 1.006 |
| N10-H32 | 1.011 |
| N10-H33 | 1.016 |
| C11-H34 | 1.080 |
| C15-H35 | 1.091 |
| C15-H36 | 1.092 |
| C16-H37 | 1.105 |
| C18-H38 | 1.079 |
| C20-H39 | 1.093 |
| N21-H40 | 1.015 |
| N22-H41 | 1.014 |
| N22-H42 | 1.010 |

| angle | value (degrees) |
| --- | --- |
| C1-O2-C3 | 114.4 |
| O2-C3-C4 | 112.0 |
| O2-C3-C20 | 108.6 |
| C4-C3-C20 | 108.6 |
| C3-C4-C5 | 115.0 |
| C3-C4-O6 | 110.8 |
| C5-C4-O6 | 105.7 |
| C4-O6-C7 | 116.9 |
| O6-C7-C8 | 114.7 |
| O6-C7-C19 | 123.8 |
| C8-C7-C19 | 121.5 |
| C7-C8-N9 | 117.8 |
| C7-C8-C11 | 118.7 |
| N9-C8-C11 | 123.5 |

CNc1cc(S(C)(=O)=O)nc(OC(F)F)c1Sc1cnsn1:

| bond | length (Å) |
| --- | --- |
| C1-N2 | 1.445 |
| N2-C3 | 1.346 |
| C3:C4 | 1.414 |
| C4:C5 | 1.370 |
| C5-S6 | 1.785 |
| S6-C7 | 1.762 |
| S6=O8 | 1.434 |
| S6=O9 | 1.431 |
| C5:N10 | 1.337 |
| N10:C11 | 1.317 |
| C11-O12 | 1.357 |
| O12-C13 | 1.381 |
| C13-F14 | 1.334 |
| C13-F15 | 1.343 |
| C11:C16 | 1.397 |
| C16-S17 | 1.754 |
| S17-C18 | 1.759 |
| C18:C19 | 1.426 |
| C19:N20 | 1.317 |
| N20:S21 | 1.628 |
| S21:N22 | 1.633 |
| C16:C3 | 1.408 |
| N22:C18 | 1.316 |
| C1-H23 | 1.091 |
| C1-H24 | 1.085 |
| C1-H25 | 1.090 |
| N2-H26 | 1.005 |
| C4-H27 | 1.078 |
| C7-H28 | 1.086 |
| C7-H29 | 1.088 |
| C7-H30 | 1.086 |
| C13-H31 | 1.084 |
| C19-H32 | 1.079 |

| angle | value (degrees) |
| --- | --- |
| C1-N2-C3 | 123.4 |
| N2-C3-C4 | 121.3 |
| N2-C3-C16 | 121.5 |
| C4-C3-C16 | 117.3 |
| C3-C4-C5 | 117.6 |
| C4-C5-S6 | 118.9 |
| C4-C5-N10 | 126.4 |
| S6-C5-N10 | 114.7 |
| C5-S6-C7 | 102.5 |
| C5-S6-O8 | 107.1 |
| C5-S6-O9 | 108.0 |
| C7-S6-O8 | 109.1 |
| C7-S6-O9 | 108.4 |
| O8-S6-O9 | 120.3 |

NN[C@H](OC(=O)c1nnon1)[C@@H](O)c1ccc2c(c1)CCO2:

| bond | length (Å) |
| --- | --- |
| N1-N2 | 1.418 |
| N2-C3 | 1.397 |
| C3-O4 | 1.510 |
| O4-C5 | 1.308 |
| C5=O6 | 1.211 |
| C5-C7 | 1.490 |
| C7:N8 | 1.381 |
| N8:N9 | 1.249 |
| N9:O10 | 1.411 |
| O10:N11 | 1.341 |
| C3-C12 | 1.539 |
| C12-O13 | 1.406 |
| C12-C14 | 1.517 |
| C14:C15 | 1.391 |
| C15:C16 | 1.397 |
| C16:C17 | 1.381 |
| C17:C18 | 1.391 |
| C18:C19 | 1.380 |
| C18-C20 | 1.505 |
| C20-C21 | 1.535 |
| C21-O22 | 1.445 |
| N11:C7 | 1.300 |
| C19:C14 | 1.401 |
| O22-C17 | 1.361 |
| N1-H23 | 1.014 |
| N1-H24 | 1.010 |
| N2-H25 | 1.010 |
| C3-H26 | 1.085 |
| C12-H27 | 1.092 |
| O13-H28 | 0.966 |
| C15-H29 | 1.080 |
| C16-H30 | 1.080 |
| C19-H31 | 1.084 |
| C20-H32 | 1.088 |
| C20-H33 | 1.091 |
| C21-H34 | 1.091 |
| C21-H35 | 1.085 |

| angle | value (degrees) |
| --- | --- |
| N1-N2-C3 | 112.9 |
| N2-C3-O4 | 114.2 |
| N2-C3-C12 | 111.4 |
| O4-C3-C12 | 111.7 |
| C3-O4-C5 | 120.1 |
| O4-C5-O6 | 128.1 |
| O4-C5-C7 | 110.5 |
| O6-C5-C7 | 121.4 |
| C5-C7-N8 | 125.1 |
| C5-C7-N11 | 123.2 |
| N8-C7-N11 | 111.7 |
| C7-N8-N9 | 107.4 |
| N8-N9-O10 | 107.7 |
| N9-O10-N11 | 108.6 |